Calculated vibrations (isolated molecules, harmonic):

CC(C)(C)c1ccncn1, C8H12N2:

Harmonic vibrations (cm^-1): 32, 120, 217, 221, 272, 282, 311, 315, 343, 369, 384, 472, 544, 581, 680, 746, 807, 856, 868, 951, 960, 966, 982, 1008, 1020, 1048, 1053, 1102, 1163, 1196, 1209, 1246, 1262, 1327, 1333, 1400, 1406, 1420, 1433, 1484, 1488, 1491, 1502, 1506, 1511, 1528, 1591, 1630, 3031, 3033, 3043, 3109, 3112, 3112, 3115, 3121, 3135, 3175, 3187, 3208
Zero-point energy: 118.7 kcal/mol
Entropy at 298.15 K (vibrations below 60 cm^-1 counted as 60): 396.3 J/(mol K)
Rotational constants (GHz): 2.671, 0.991, 0.857

CN(/C=C/[C@H]1CO1)C[C@H]1CO1, C8H13NO2:

Harmonic vibrations (cm^-1): 40, 52, 79, 122, 130, 150, 231, 245, 284, 320, 345, 419, 475, 493, 560, 632, 790, 793, 811, 859, 873, 908, 952, 973, 980, 985, 1064, 1098, 1102, 1107, 1139, 1155, 1160, 1161, 1175, 1179, 1242, 1250, 1280, 1288, 1322, 1354, 1374, 1412, 1431, 1455, 1462, 1476, 1492, 1521, 1522, 1534, 1707, 2997, 3041, 3085, 3094, 3105, 3112, 3122, 3134, 3139, 3173, 3193, 3205, 3207
Zero-point energy: 128.0 kcal/mol
Entropy at 298.15 K (vibrations below 60 cm^-1 counted as 60): 445.9 J/(mol K)
Rotational constants (GHz): 2.615, 0.473, 0.441

CN(/C=C/[C@H]1CO1)C[C@@H]1CO1, C8H13NO2:

Harmonic vibrations (cm^-1): 38, 54, 74, 122, 128, 149, 240, 241, 276, 323, 337, 419, 457, 506, 563, 631, 789, 795, 810, 860, 875, 912, 952, 969, 976, 988, 1071, 1097, 1101, 1106, 1138, 1155, 1160, 1160, 1174, 1178, 1242, 1249, 1281, 1287, 1322, 1354, 1373, 1409, 1431, 1455, 1462, 1476, 1492, 1521, 1522, 1534, 1710, 2996, 3040, 3084, 3093, 3106, 3113, 3115, 3131, 3139, 3173, 3190, 3206, 3208
Zero-point energy: 128.0 kcal/mol
Entropy at 298.15 K (vibrations below 60 cm^-1 counted as 60): 446.9 J/(mol K)
Rotational constants (GHz): 2.173, 0.512, 0.466